## Calculated tautomers (gas phase, 298.15 K, from a machine-learned potential, ±3 kJ/mol)

tautomer A: tautomer B; ΔH (A to B) (kJ/mol); ΔG (A to B) (kJ/mol)
CS(=O)(=O)c1nccc(Cc2ccccc2)n1: CS(=O)(=O)C1=NC=CC(=Cc2ccccc2)N1; 46.6; 46.3
CS(=O)(=O)c1nccc(Cc2ccccc2)n1: CS(=O)(=O)C1=NC(=Cc2ccccc2)C=CN1; 49.0; 47.4